# Computed reaction enthalpies from bond strengths (isolated molecules, 298.15 K, bond dissociation enthalpies in kcal/mol, from a machine-learned potential, ±0.6 kcal/mol)

Brc1nc(Cc2ccccc2)co1 + [H][H] -> Br + c1ccc(Cc2cocn2)cc1; broken Br-C in Brc1nc(Cc2ccccc2)co1 83.1, H-H in [H][H] 104.1; formed Br-H in Br 87.2, C-H in c1ccc(Cc2cocn2)cc1 118.4; ΔH 187.2 - 205.6 = -18.4 kcal/mol

C#CCN=CCCO + F -> C#CF + CN=CCCO; broken C-C in C#CCN=CCCO 111.3, F-H in F 136.3; formed C-F in C#CF 129.6, C-H in CN=CCCO 89.6; ΔH 247.6 - 219.2 = 28.4 kcal/mol

CC(=O)Oc1ccc2ccc(C(C)C)cc2n1 + Cl -> CC(C)c1ccc2ccc(Cl)nc2c1 + CC(=O)O; broken C-O in CC(=O)Oc1ccc2ccc(C(C)C)cc2n1 97.8, Cl-H in Cl 103.0; formed C-Cl in CC(C)c1ccc2ccc(Cl)nc2c1 92.5, O-H in CC(=O)O 109.3; ΔH 200.8 - 201.8 = -1.0 kcal/mol

CSC1CCCC(OC(C)=O)N1 + Cl -> CC(=O)Cl + CSC1CCCC(O)N1; broken C-O in CSC1CCCC(OC(C)=O)N1 98.2, Cl-H in Cl 103.0; formed C-Cl in CC(=O)Cl 84.2, O-H in CSC1CCCC(O)N1 106.7; ΔH 201.2 - 190.9 = 10.3 kcal/mol